Vibrations, calculated (gas phase, harmonic):

C=CC/C=C/C=C/CF, C8H11F

Frequencies (harmonic, cm-1): 36, 68, 85, 96, 132, 178, 264, 297, 325, 407, 451, 522, 531, 664, 803, 866, 906, 938, 948, 966, 986, 1018, 1021, 1032, 1070, 1126, 1137, 1191, 1228, 1258, 1285, 1307, 1322, 1326, 1331, 1367, 1415, 1456, 1480, 1515, 1674, 1691, 1718, 3028, 3054, 3076, 3109, 3140, 3141, 3143, 3149, 3155, 3163, 3238
Zero-point energy: 105.6 kcal/mol
Entropy at 298.15 K (vibrations below 60 cm^-1 counted as 60): 422.7 J/(mol K)
Rotational constants (GHz): 7.076, 0.405, 0.397

C=CC/C=C/C=C\CF, C8H11F

Frequencies (harmonic, cm-1): 29, 49, 69, 117, 134, 168, 266, 310, 368, 395, 473, 514, 604, 679, 752, 850, 904, 938, 946, 970, 990, 1016, 1020, 1028, 1058, 1075, 1130, 1177, 1237, 1259, 1283, 1296, 1320, 1337, 1338, 1396, 1455, 1458, 1480, 1517, 1663, 1691, 1714, 3028, 3060, 3075, 3125, 3141, 3142, 3152, 3154, 3166, 3180, 3238
Zero-point energy: 105.7 kcal/mol
Entropy at 298.15 K (vibrations below 60 cm^-1 counted as 60): 423.0 J/(mol K)
Rotational constants (GHz): 5.186, 0.461, 0.446

C=CC/C=C\C=C\CF, C8H11F

Frequencies (harmonic, cm-1): 17, 49, 102, 115, 154, 180, 238, 298, 394, 427, 496, 546, 592, 629, 766, 854, 899, 938, 954, 972, 977, 1013, 1016, 1027, 1034, 1092, 1127, 1164, 1226, 1257, 1280, 1310, 1326, 1333, 1350, 1405, 1445, 1456, 1488, 1515, 1666, 1690, 1715, 3029, 3054, 3073, 3109, 3146, 3147, 3158, 3160, 3165, 3170, 3242
Zero-point energy: 105.8 kcal/mol
Entropy at 298.15 K (vibrations below 60 cm^-1 counted as 60): 418.0 J/(mol K)
Rotational constants (GHz): 4.040, 0.531, 0.516

C=CC/C=C/C=C/COC, C9H14O

Frequencies (harmonic, cm-1): 29, 52, 64, 83, 108, 150, 177, 208, 258, 294, 352, 388, 409, 443, 529, 553, 668, 795, 866, 905, 937, 947, 949, 966, 992, 1019, 1020, 1065, 1099, 1131, 1151, 1184, 1190, 1214, 1235, 1270, 1300, 1314, 1321, 1328, 1330, 1366, 1401, 1456, 1477, 1480, 1495, 1499, 1519, 1671, 1691, 1716, 2992, 2998, 3027, 3062, 3074, 3087, 3133, 3137, 3142, 3142, 3144, 3149, 3154, 3237
Zero-point energy: 130.9 kcal/mol
Entropy at 298.15 K (vibrations below 60 cm^-1 counted as 60): 457.1 J/(mol K)
Rotational constants (GHz): 5.488, 0.336, 0.329

C=CC/C=C\C=C/COC, C9H14O

Frequencies (harmonic, cm-1): 14, 25, 33, 112, 116, 176, 182, 220, 269, 299, 373, 416, 493, 511, 565, 606, 655, 752, 812, 897, 938, 941, 956, 962, 986, 1003, 1014, 1023, 1047, 1098, 1134, 1161, 1186, 1217, 1233, 1265, 1288, 1320, 1326, 1345, 1372, 1407, 1449, 1475, 1479, 1489, 1497, 1503, 1518, 1650, 1690, 1705, 2995, 3026, 3029, 3059, 3071, 3090, 3141, 3146, 3153, 3155, 3157, 3176, 3184, 3241
Zero-point energy: 131.3 kcal/mol
Entropy at 298.15 K (vibrations below 60 cm^-1 counted as 60): 449.2 J/(mol K)
Rotational constants (GHz): 2.723, 0.512, 0.471

C=CC/C=C\C=C\COC, C9H14O

Frequencies (harmonic, cm-1): 25, 52, 73, 79, 98, 150, 204, 217, 235, 287, 318, 361, 435, 480, 598, 640, 664, 742, 833, 904, 930, 933, 959, 975, 1004, 1016, 1023, 1041, 1073, 1106, 1166, 1175, 1188, 1228, 1248, 1269, 1278, 1295, 1308, 1323, 1336, 1423, 1443, 1456, 1481, 1487, 1500, 1506, 1522, 1664, 1691, 1715, 2956, 2977, 2995, 3040, 3050, 3094, 3140, 3141, 3142, 3148, 3153, 3163, 3199, 3235
Zero-point energy: 130.9 kcal/mol
Entropy at 298.15 K (vibrations below 60 cm^-1 counted as 60): 457.2 J/(mol K)
Rotational constants (GHz): 2.536, 0.453, 0.398